Conformers, calculated (isolated molecules, atoms numbered as in the SMILES, hydrogens last, ±0.1 kcal/mol)

O=S(=O)(COC(F)(F)F)c1ccccc1OC(F)(F)F

conformer: shape | relative energy (kcal/mol)
1: O1-S2-C4-O5 56°; S2-C4-O5-C6 -179°; C4-O5-C6-F7 -180°; O1-S2-C10-C11 2°; C14-C15-O16-C17 66° | 0.00
2: O1-S2-C4-O5 65°; S2-C4-O5-C6 -82°; C4-O5-C6-F7 -30°; O1-S2-C10-C11 2°; C14-C15-O16-C17 66° | 0.85
3: O1-S2-C4-O5 -67°; S2-C4-O5-C6 81°; C4-O5-C6-F7 31°; O1-S2-C10-C11 -5°; C14-C15-O16-C17 -21° | 1.39
4: O1-S2-C4-O5 73°; S2-C4-O5-C6 -86°; C4-O5-C6-F7 -38°; O1-S2-C10-C11 6°; C14-C15-O16-C17 18° | 1.43
5: O1-S2-C4-O5 163°; S2-C4-O5-C6 108°; C4-O5-C6-F7 63°; O1-S2-C10-C11 -9°; C14-C15-O16-C17 69° | 1.54

C=CN(C)CC(F)(F)F

1: C1-C2-N3-C4 -6°; C2-N3-C5-C6 80°; N3-C5-C6-F7 61° | 0.00
2: C1-C2-N3-C4 8°; C2-N3-C5-C6 119°; N3-C5-C6-F7 -63° | 0.92
3: C1-C2-N3-C4 168°; C2-N3-C5-C6 -104°; N3-C5-C6-F7 -179° | 1.67
4: C1-C2-N3-C4 -162°; C2-N3-C5-C6 -89°; N3-C5-C6-F7 179° | 1.68
5: C1-C2-N3-C4 145°; C2-N3-C5-C6 -166°; N3-C5-C6-F7 47° | 2.54

17
C=CN(C)CC(F)(F)F conformer 1, 0.00 kcal/mol
C -1.22 -2.12 -0.05
C -1.18 -0.79 -0.22
N -0.08 -0.05 -0.62
C 1.18 -0.74 -0.78
C -0.06 1.35 -0.30
C 0.35 1.67 1.13
F 1.59 1.23 1.40
F -0.47 1.12 2.02
F 0.34 2.99 1.33
H -2.15 -2.59 0.21
H -0.35 -2.75 -0.17
H -2.07 -0.20 -0.06
H 1.53 -1.18 0.16
H 1.93 -0.04 -1.14
H 1.06 -1.54 -1.51
H 0.64 1.87 -0.95
H -1.05 1.77 -0.44

17
C=CN(C)CC(F)(F)F conformer 2, 0.92 kcal/mol
C -1.95 -0.38 -1.67
C -1.25 -0.61 -0.55
N -0.09 0.04 -0.16
C 0.32 1.18 -0.95
C 0.25 0.04 1.23
C 1.58 -0.64 1.49
F 1.56 -1.93 1.14
F 2.59 -0.06 0.82
F 1.89 -0.58 2.79
H -2.81 -1.00 -1.88
H -1.69 0.38 -2.38
H -1.55 -1.40 0.13
H -0.44 1.97 -0.95
H 0.51 0.88 -1.97
H 1.25 1.58 -0.54
H -0.49 -0.51 1.81
H 0.32 1.05 1.64

17
C=CN(C)CC(F)(F)F conformer 3, 1.67 kcal/mol
C 2.11 0.89 -0.29
C 1.23 0.61 0.68
N -0.01 0.00 0.56
C -0.67 -0.45 1.77
C -0.32 -0.71 -0.64
C -1.26 0.06 -1.54
F -1.55 -0.66 -2.64
F -2.42 0.33 -0.93
F -0.74 1.22 -1.94
H 3.03 1.39 -0.03
H 1.92 0.68 -1.33
H 1.46 0.90 1.70
H -0.45 0.24 2.58
H -0.35 -1.45 2.06
H -1.75 -0.46 1.61
H -0.81 -1.66 -0.41
H 0.58 -0.94 -1.21

17
C=CN(C)CC(F)(F)F conformer 4, 1.68 kcal/mol
C -1.33 1.87 0.24
C -0.59 1.25 -0.69
N -0.11 -0.05 -0.68
C 0.97 -0.40 -1.58
C -0.42 -0.93 0.40
C 0.56 -0.90 1.56
F 0.16 -1.74 2.52
F 1.79 -1.28 1.18
F 0.67 0.31 2.10
H -1.57 1.43 1.19
H -1.69 2.86 0.03
H -0.35 1.77 -1.61
H 0.84 0.12 -2.52
H 0.94 -1.47 -1.77
H 1.96 -0.16 -1.18
H -0.43 -1.96 0.04
H -1.40 -0.70 0.79